# Calculated bond strengths of C#CC(=N)CCl (gas phase, 298.15 K, ±0.018 eV)

| bond | radicals formed | bond dissociation enthalpy (eV) |
| --- | --- | --- |
| C-H | [C]#CC(=N)CCl + [H] | 5.789 |
| C-C | [C]#C + N=[C]CCl | 5.371 |
| N-H | C#CC(=[N])CCl + [H] | 4.099 |
| C-H | C#CC(=N)[CH]Cl + [H] | 3.822 |
| C-C | C#C[C]=N + [CH2]Cl | 3.591 |
| C-Cl | C#CC([CH2])=N + [Cl] | 3.156 |